Calculated heats of reaction (gas phase, 298.15 K, machine-learned potential, ±0.5 kcal/mol):

reaction: ΔH (kcal/mol)
CC#CCP(C)(C)=O + chlorine, ClCl -> CC#CC(Cl)P(C)(C)=O + hydrogen chloride, Cl: -23.7
CC#CCP(C)(C)=O + methane, C -> C#CCP(C)(C)=O + ethane, CC: 7.0
NC(=O)C1C=CC1 + methane, C -> CC1C=CC1 + formamide, NC=O: 8.2
NC(=O)C1C=CC1 + water, O -> NC(=O)C1CCC1O: -18.2